Computed reaction thermochemistry (isolated molecules, 298.15 K, from a machine-learned potential, ±0.03 eV)

reaction: reaction enthalpy (eV)
- CC(=O)OC(Cl)C(=O)OO + hydrogen chloride, Cl → CC(=O)OCC(=O)OO + chlorine, ClCl: 1.034
- CSc1oc(C2CC2)cc1[N+](=O)[O-] + water, O → CSc1ccc(C2CC2)o1 + nitric acid, O[N+](=O)[O-]: 1.221
- CS(=O)(=O)C(Cl)C(=O)CBr + hydrogen chloride, Cl → CS(=O)(=O)CC(=O)CBr + chlorine, ClCl: 0.974
- NC(=O)C=COC(c1ccc([N+](=O)[O-])cc1)C(Br)CBr → C=CC(OC=CC(N)=O)c1ccc([N+](=O)[O-])cc1 + bromine, BrBr: 1.283